Conformers (calculated, gas phase, atoms numbered as in the SMILES, hydrogens last, from a machine-learned potential, ±0.1 kcal/mol)

O=C(O)[C@H](Nc1ccco1)C1CCC1:

conformer: shape | relative energy (kcal/mol)
- 1: O1-C2-O3-H15 0°; O1-C2-C4-N5 4°; C2-C4-N5-C6 137°; C4-N5-C6-C7 23°; C2-C4-C11-C12 61°; hydrogen bond N5-H···O1 2.16 Å | 0.00
- 2: O1-C2-O3-H15 0°; O1-C2-C4-N5 8°; C2-C4-N5-C6 122°; C4-N5-C6-C7 -137°; C2-C4-C11-C12 65°; hydrogen bond N5-H···O1 2.16 Å | 0.82
- 3: O1-C2-O3-H15 0°; O1-C2-C4-N5 18°; C2-C4-N5-C6 90°; C4-N5-C6-C7 -122°; C2-C4-C11-C12 177° | 0.92
- 4: O1-C2-O3-H15 1°; O1-C2-C4-N5 29°; C2-C4-N5-C6 76°; C4-N5-C6-C7 -116°; C2-C4-C11-C12 -68° | 1.09
- 5: O1-C2-O3-H15 0°; O1-C2-C4-N5 37°; C2-C4-N5-C6 73°; C4-N5-C6-C7 -118°; C2-C4-C11-C12 -71° | 1.71

CSc1ccc(Cl)nc1:

conformer: shape; relative energy (kcal/mol)
- 1: C1-S2-C3-C4 180°; 0.00
- 2: C1-S2-C3-C4 56°; 0.87

COCCC(=O)O/N=C/SC:

conformer: shape | relative energy (kcal/mol)
- 1: C1-O2-C3-C4 180°; O2-C3-C4-C5 180°; C3-C4-C5-O6 -3°; C4-C5-O7-N8 179°; C5-O7-N8-C9 177° | 0.00
- 2: C1-O2-C3-C4 180°; O2-C3-C4-C5 -180°; C3-C4-C5-O6 -1°; C4-C5-O7-N8 1°; C5-O7-N8-C9 -179° | 0.38
- 3: C1-O2-C3-C4 -177°; O2-C3-C4-C5 59°; C3-C4-C5-O6 -132°; C4-C5-O7-N8 178°; C5-O7-N8-C9 175° | 0.88
- 4: C1-O2-C3-C4 171°; O2-C3-C4-C5 -76°; C3-C4-C5-O6 -12°; C4-C5-O7-N8 2°; C5-O7-N8-C9 179° | 1.06

C#C[C@H]1NS[C@H]2N[C@H](OC)CC[C@]12NN:

- 1: N7-C8-O9-C10 62°; C12-C13-N14-N15 -177°; C13-N14-N15-H30 153°; S5 on C6 equatorial; O9 on C8 axial; N14 on C13 axial; C3 on C13 equatorial | 0.00
- 2: N7-C8-O9-C10 160°; C12-C13-N14-N15 -177°; C13-N14-N15-H30 -88°; S5 on C6 equatorial; O9 on C8 axial; N14 on C13 axial; C3 on C13 equatorial | 1.08
- 3: N7-C8-O9-C10 64°; C12-C13-N14-N15 -61°; C13-N14-N15-H30 -86°; S5 on C6 equatorial; O9 on C8 axial; N14 on C13 axial; C3 on C13 equatorial | 1.63
- 4: N7-C8-O9-C10 64°; C12-C13-N14-N15 -152°; C13-N14-N15-H30 80°; S5 on C6 equatorial; O9 on C8 axial; N14 on C13 axial; C3 on C13 equatorial | 2.39
- 5: N7-C8-O9-C10 163°; C12-C13-N14-N15 -150°; C13-N14-N15-H30 80°; S5 on C6 equatorial; O9 on C8 axial; N14 on C13 axial; C3 on C13 equatorial | 3.15

C#C[C@H]1NS[C@H]2N[C@H](OC)CC[C@@]12NN:

- 1: N7-C8-O9-C10 64°; C12-C13-N14-N15 -178°; C13-N14-N15-H30 -159° | 0.00
- 2: N7-C8-O9-C10 76°; C12-C13-N14-N15 -172°; C13-N14-N15-H30 -145°; S5 on C6 axial; O9 on C8 equatorial; N14 on C13 axial; C3 on C13 equatorial | 2.19
- 3: N7-C8-O9-C10 72°; C12-C13-N14-N15 56°; C13-N14-N15-H30 -87°; S5 on C6 axial; O9 on C8 equatorial; N14 on C13 axial; C3 on C13 equatorial | 2.31
- 4: N7-C8-O9-C10 -68°; C12-C13-N14-N15 -173°; C13-N14-N15-H30 -146°; S5 on C6 axial; O9 on C8 equatorial; N14 on C13 axial; C3 on C13 equatorial | 2.35
- 5: N7-C8-O9-C10 161°; C12-C13-N14-N15 59°; C13-N14-N15-H30 -90°; S5 on C6 axial; O9 on C8 equatorial; N14 on C13 axial; C3 on C13 equatorial | 2.60

C#C[C@H]1NS[C@@H]2N[C@H](OC)CC[C@]12NN:

- 1: N7-C8-O9-C10 68°; C12-C13-N14-N15 -175°; C13-N14-N15-H30 -148° | 0.00
- 2: N7-C8-O9-C10 62°; C12-C13-N14-N15 -67°; C13-N14-N15-H30 151° | 0.64
- 3: N7-C8-O9-C10 62°; C12-C13-N14-N15 -65°; C13-N14-N15-H30 -36° | 2.51
- 4: N7-C8-O9-C10 165°; C12-C13-N14-N15 -47°; C13-N14-N15-H30 36°; S5 on C6 axial; O9 on C8 axial; N14 on C13 axial; C3 on C13 equatorial | 2.99
- 5: N7-C8-O9-C10 -66°; C12-C13-N14-N15 -58°; C13-N14-N15-H30 156° | 6.65